## Bond dissociation enthalpy by substituent, computed (isolated molecules, 298.15 K, ±0.6 kcal/mol)

substituent: molecule | product | bond dissociation enthalpy (kcal/mol)
- methoxy: COCOC(=O)c1cccc(C(C)(C)C)c1 | COC[O] + CC(C)(C)c1cccc([C]=O)c1 | 96.9
- acetyl: CC(=O)COC(=O)c1cccc(C(C)(C)C)c1 | CC(=O)C[O] + CC(C)(C)c1cccc([C]=O)c1 | 99.3
- nitro: CC(C)(C)c1cccc(C(=O)OC[N+](=O)[O-])c1 | CC(C)(C)c1cccc([C]=O)c1 + [O]C[N+](=O)[O-] | 99.4
- hydroxymethyl: CC(C)(C)c1cccc(C(=O)OCCO)c1 | CC(C)(C)c1cccc([C]=O)c1 + [O]CCO | 100.4
- methylsulfonyl: CC(C)(C)c1cccc(C(=O)OCS(C)(=O)=O)c1 | CC(C)(C)c1cccc([C]=O)c1 + CS(=O)(=O)C[O] | 100.6